Heats of reaction, computed (gas phase, 298.15 K, machine-learned potential, ±0.6 kcal/mol)

reaction: reaction enthalpy (kcal/mol)
O=C(CF)CCc1ccccc1 + CO → COC(O)(CF)CCc1ccccc1: -9.0
O=C(CF)CCl + O → O=C(CO)CF + Cl: 0.7
O=C(CO)CB(O)O + NO → OCC(CB(O)O)=NO + O: -7.3